## Reaction enthalpies from bond strengths (computed, gas phase, 298.15 K, bond dissociation enthalpies in kJ/mol, ±2 kJ/mol)

CCc1cnnc(C)n1 + N → CCN + Cc1nccnn1; broken C-C in CCc1cnnc(C)n1 409, N-H in N 449; formed C-N in CCN 356, C-H in Cc1nccnn1 438; ΔH 858 - 794 = 64 kJ/mol